Geometry, computed (isolated molecules, Å, at the energy minimum)

17
C6H7ClN2O
H 0.7355 1.6136 1.2932
H 1.5911 0.1950 -0.6635
C -0.0602 -1.2823 1.1468
H -1.3743 0.8804 -0.7970
O 0.0778 -2.2638 1.8368
N 0.5464 -0.1898 -3.5956
C 0.5672 -0.0187 -0.9810
C 0.1060 -1.3381 -0.3612
N -0.4779 -0.0627 1.6465
H -0.0692 2.0547 -0.9545
C -0.2469 1.2291 1.0037
H 0.7993 -2.1487 -0.5674
Cl -0.5564 0.0393 3.3418
C 0.5716 -0.1141 -2.4421
H -0.8618 -1.6166 -0.7822
H -0.9999 1.9185 1.3787
C -0.3483 1.1043 -0.5029

Structure: N#C[C@H]1CCN(Cl)C(=O)C1